Effects of one substituent, computed (gas phase, 298.15 K, ±0.5 kcal/mol)

Bond dissociation enthalpy

substituent: molecule; product; bond dissociation enthalpy (kcal/mol)
phenoxy: C=CC(O)CC(=O)COc1ccccc1; C=CC(O)CC(=O)[CH]Oc1ccccc1 + [H]; 86.2
fluoro: C=CC(O)CC(=O)CF; C=CC(O)CC(=O)[CH]F + [H]; 89.8
bromo: C=CC(O)CC(=O)CBr; C=CC(O)CC(=O)[CH]Br + [H]; 90.7
2-hydroxyethyl: C=CC(O)CC(=O)CCCO; C=CC(O)CC(=O)[CH]CCO + [H]; 91.7
benzyl: C=CC(O)CC(=O)CCc1ccccc1; C=CC(O)CC(=O)[CH]Cc1ccccc1 + [H]; 92.5
trimethylsilyl: C=CC(O)CC(=O)C[Si](C)(C)C; C=CC(O)CC(=O)[CH][Si](C)(C)C + [H]; 95.8
H: C=CC(O)CC(C)=O; [CH2]C(=O)CC(O)C=C + [H]; 96.9

Deprotonation enthalpy

substituent: molecule; product; deprotonation enthalpy (kcal/mol)
nitro: O=[N+]([O-])C1CN1; O=[N+]([O-])[C-]1CN1; 368.2
methylsulfonyl: CS(=O)(=O)C1CN1; CS(=O)(=O)[C-]1CN1; 370.8
cyano: N#CC1CN1; N#C[C-]1CN1; 375.0
formyl: O=CC1CN1; O=C[C-]1CN1; 377.8
acetyl: CC(=O)C1CN1; CC(=O)[C-]1CN1; 380.9
carboxy: O=C(O)C1CN1; O=C(O)[C-]1CN1; 383.8
carbamoyl: NC(=O)C1CN1; NC(=O)[C-]1CN1; 385.6
methoxycarbonyl: COC(=O)C1CN1; COC(=O)[C-]1CN1; 385.6

Proton affinity

substituent: molecule; product; proton affinity (kcal/mol)
mercapto: CC(=O)NCOC(=O)NCS; CC(=O)NCOC(=[OH+])NCS; 218.9
methylthio: CSCNC(=O)OCNC(C)=O; CSCNC(=[OH+])OCNC(C)=O; 219.1
acetoxy: CC(=O)NCOC(=O)NCOC(C)=O; CC(=O)NCOC(=[OH+])NCOC(C)=O; 220.6
methoxycarbonyl: COC(=O)CNC(=O)OCNC(C)=O; COC(=O)CNC(=[OH+])OCNC(C)=O; 221.0
ethynyl: C#CCNC(=O)OCNC(C)=O; C#CCNC(=[OH+])OCNC(C)=O; 221.3
formyl: CC(=O)NCOC(=O)NCC=O; CC(=O)NCOC(=[OH+])NCC=O; 222.2
H: CNC(=O)OCNC(C)=O; CNC(=[OH+])OCNC(C)=O; 222.6
phenyl: CC(=O)NCOC(=O)NCc1ccccc1; CC(=O)NCOC(=[OH+])NCc1ccccc1; 223.4
methyl: CCNC(=O)OCNC(C)=O; CCNC(=[OH+])OCNC(C)=O; 223.5
isopropyl: CC(=O)NCOC(=O)NCC(C)C; CC(=O)NCOC(=[OH+])NCC(C)C; 224.0
tert-butyl: CC(=O)NCOC(=O)NCC(C)(C)C; CC(=O)NCOC(=[OH+])NCC(C)(C)C; 224.4
benzyl: CC(=O)NCOC(=O)NCCc1ccccc1; CC(=O)NCOC(=[OH+])NCCc1ccccc1; 225.8